A relaxed molecule, calculated positions (Å). Atoms in the order of the SMILES, hydrogens last

atom x y z
C1 -2.29 -2.15 0.81
O2 -1.07 -1.71 0.26
C3 -1.23 -1.28 -1.07
C4 0.11 -0.77 -1.58
C5 0.56 0.45 -0.85
O6 -0.31 1.48 -0.99
C7 1.70 0.51 -0.14
C8 2.17 1.68 0.63
C9 1.43 2.19 1.80
O10 1.37 2.89 0.55
H11 -2.09 -2.46 1.83
H12 -3.03 -1.35 0.81
H13 -2.69 -2.99 0.24
H14 -1.98 -0.48 -1.12
H15 -1.57 -2.11 -1.69
H16 -0.01 -0.52 -2.64
H17 0.85 -1.55 -1.49
H18 0.05 2.24 -0.50
H19 2.32 -0.37 -0.11
H20 3.23 1.88 0.60
H21 1.96 2.72 2.58
H22 0.51 1.69 2.08

Bonds of each atom but hydrogen, with their lengths:
C1: O2 1.41, H11 1.08, H12 1.09, H13 1.09
O2: C1 1.41, C3 1.41
C3: O2 1.41, C4 1.52, H14 1.10, H15 1.09
C4: C3 1.52, C5 1.49, H16 1.10, H17 1.08
C5: C4 1.49, O6 1.36, C7 1.34
O6: C5 1.36, H18 0.97
C7: C5 1.34, C8 1.48, H19 1.08
C8: C7 1.48, C9 1.48, O10 1.45, H20 1.08
C9: C8 1.48, O10 1.43, H21 1.08, H22 1.08
O10: C8 1.45, C9 1.43

Double bond: C5=C7

C5=C7 Z: O6 and C8 on the same side

SMILES: COCC/C(O)=C/[C@@H]1CO1